Computed enthalpies of isomers of C22H36O2 (isolated molecules, 298.15 K, ±1.4 kJ/mol)

{"isomer": "C[C@@H]([C@@H]1CC[C@H]2C[C@H]2[C@@H]2OCC[C@@H]12)[C@@]12CCCC[C@@H]1CCCCO2", "enthalpy_above_the_lowest_of_these_kj_per_mol": 0.0}
{"isomer": "C[C@@H]([C@@H]1CC[C@@H]2C[C@@H]2[C@@H]2OCC[C@H]12)[C@]12CCCC[C@@H]1CCCCO2", "enthalpy_above_the_lowest_of_these_kj_per_mol": 41.5}
{"isomer": "C[C@@H]([C@@H]1CC[C@@H]2C[C@H]2[C@H]2OCC[C@H]12)[C@]12CCCC[C@H]1CCCCO2", "enthalpy_above_the_lowest_of_these_kj_per_mol": 120.0}
{"isomer": "C[C@@H]([C@@H]1CC[C@H]2C[C@@H]2[C@H]2OCC[C@H]12)[C@]12CCCC[C@@H]1CCCCO2", "enthalpy_above_the_lowest_of_these_kj_per_mol": 127.0}